Computed forces (±0.009 eV/Å), one bond to hydrogen stretched or pressed. Atoms in the order of the SMILES, hydrogens last

| molecule | bond | relaxed length (Å) | length (Å) | force on H, away from its neighbour (eV/Å) | energy above the relaxed shape (eV) |
| --- | --- | --- | --- | --- | --- |
| O=C(C[SiH3])/N=C\C1CC1 | C9–H20 | 1.079 | 0.950 | 6.705 | 0.383 |
| CO/C=C/Cl | C4–H10 | 1.075 | 1.290 | -4.313 | 0.566 |
| CSCOC(=O)OCP(C)C | C1–H12 | 1.086 | 1.303 | -4.039 | 0.537 |
| Fc1ccc([C@@H]2CC[C@@H](S)C2)cc1 | C4–H15 | 1.083 | 0.996 | 3.874 | 0.154 |